Tautomers, computed (isolated molecules, 298.15 K, ±2 kJ/mol):

tautomer A: tautomer B, ΔH (A to B) (kJ/mol), ΔG (A to B) (kJ/mol), B at equilibrium (%)
- COC(=O)COC(=O)C(N)OC(C)=O: C=C(O)OC(N)C(=O)OC=C(O)OC, 229, 230, <1
- COC(=O)COC(=O)C(N)OC(C)=O: C=C(O)OC(N)=C(O)OC=C(O)OC, 345, 347, <1
- COC(=O)COC(=O)C(N)OC(C)=O: COC(O)=COC(=O)C(N)OC(C)=O, 119, 117, <1
- COC(=O)COC(=O)C(N)OC(C)=O: C=C(O)OC(N)C(=O)OCC(=O)OC, 117, 119, <1
- NCCNC(=O)C(N)Cc1ccccc1: NCCN=C(O)C(N)Cc1ccccc1, 64, 64, <1
- NCCNC(=O)C(N)Cc1ccccc1: NCCNC(O)=C(N)Cc1ccccc1, 107, 105, <1
- NCCNC(=O)C(N)Cc1ccccc1: NCCNC(O)C(N)=Cc1ccccc1, 101, 104, <1
- NCCNC(=O)C(N)Cc1ccccc1: N=C(Cc1ccccc1)C(O)NCCN, 94, 94, <1
- C#CCC(=O)CC#C: C#CC=C(O)CC#C, 9, 9, 2
- C=C(C)C=CN(C)CC(C)=O: C=C(C)C=CN(C)CC(=C)O, 40, 43, <1
- C=C(C)C=CN(C)CC(C)=O: C=C(C)C=CN(C)C=C(C)O, 26, 28, <1
- CCCC(=O)NCF: CCCC(O)=NCF, 53, 54, <1
- CCCC(=O)NCF: CCC=C(O)NCF, 98, 99, <1
- NC(=O)CNC(=O)OCC(F)(F)F: N=C(O)CN=C(O)OCC(F)(F)F, 126, 125, <1
- NC(=O)CNC(=O)OCC(F)(F)F: NC(O)=CNC(=O)OCC(F)(F)F, 86, 88, <1
- NC(=O)CNC(=O)OCC(F)(F)F: NC(=O)CN=C(O)OCC(F)(F)F, 70, 72, <1
- NC(=O)CNC(=O)OCC(F)(F)F: NC(O)=CN=C(O)OCC(F)(F)F, 159, 158, <1
- CCC(O)CNC(C)=O: CCC(O)CN=C(C)O, 57, 59, <1
- CCC(O)CNC(C)=O: C=C(O)NCC(O)CC, 110, 110, <1
- CC(CN(C)C)C(=O)NC[N+](=O)[O-]: CC(CN(C)C)C(=O)NC=[N+]([O-])O, 79, 75, <1
- CC(CN(C)C)C(=O)NC[N+](=O)[O-]: CC(CN(C)C)C(O)=NC=[N+]([O-])O, 93, 94, <1
- CC(CN(C)C)C(=O)NC[N+](=O)[O-]: CC(CN(C)C)C(O)=NC[N+](=O)[O-], 53, 55, <1
- CC(CN(C)C)C(=O)NC[N+](=O)[O-]: CC(CN(C)C)=C(O)NC[N+](=O)[O-], 86, 84, <1
- CCc1ccc(C(N)=O)nn1: CCc1ccc(C(=N)O)nn1, 60, 61, <1
- COCCOCC(=O)O: COCCOC=C(O)O, 94, 95, <1
- Fc1ncccc1S: FC1=NC=CCC1=S, 121, 121, <1
- CC(C)c1cccc([N+](=O)[O-])n1: CC(C)=C1C=CC=C([N+](=O)[O-])N1, 87, 83, <1